Proton affinities, calculated (isolated molecules, 298.15 K, machine-learned potential, ±2 kJ/mol):

O=C(O)c1cocn1

ion formed,atom,proton affinity (kJ/mol)
O=C(O)c1coc[nH+]1,N,862.4
OC(=[OH+])c1cocn1,O,825.5
O=C([OH2+])c1cocn1,O,740.6

O=C(O)c1nc(CO)co1

ion formed,atom,proton affinity (kJ/mol)
O=C(O)c1[nH+]c(CO)co1,N,887.3
OCc1coc(C(O)=[OH+])n1,O,812.2
O=C([OH2+])c1nc(CO)co1,O,730.5

O=C(O)c1nc(Cc2ccccc2)co1

ion formed,atom,proton affinity (kJ/mol)
O=C(O)c1[nH+]c(Cc2ccccc2)co1,N,901.1
OC(=[OH+])c1nc(Cc2ccccc2)co1,O,823.0
O=C([OH2+])c1nc(Cc2ccccc2)co1,O,742.2

O=C(O)c1nc(Cl)co1

ion formed,atom,proton affinity (kJ/mol)
O=C(O)c1[nH+]c(Cl)co1,N,843.2
OC(=[OH+])c1nc(Cl)co1,O,792.7
O=C([OH2+])c1nc(Cl)co1,O,705.7

O=C(O)c1nc(S)co1

ion formed,atom,proton affinity (kJ/mol)
O=C(O)c1[nH+]c(S)co1,N,859.4
OC(=[OH+])c1nc(S)co1,O,804.8
O=C(O)c1nc([SH2+])co1,S,743.3
O=C([OH2+])c1nc(S)co1,O,717.3

O=C(O)c1nc([N+](=O)[O-])co1

ion formed,atom,proton affinity (kJ/mol)
O=C(O)c1[nH+]c([N+](=O)[O-])co1,N,805.9
O=[N+]([O-])c1coc(C(O)=[OH+])n1,O,760.3
O=C([OH2+])c1nc([N+](=O)[O-])co1,O,675.5

O=Cc1coc(C(F)(F)F)n1

ion formed,atom,proton affinity (kJ/mol)
O=Cc1coc(C(F)(F)F)[nH+]1,N,817.3
[OH+]=Cc1coc(C(F)(F)F)n1,O,791.9

O=Cc1coc(C2CC2)n1

ion formed,atom,proton affinity (kJ/mol)
O=Cc1coc(C2CC2)[nH+]1,N,904.9
[OH+]=Cc1coc(C2CC2)n1,O,853.0